Distorted molecules, calculated forces (eV/Å, ±0.009) and positions (Å). Atoms in the order of the SMILES, hydrogens last

C=C(CN)CO/C=C/c1ccc([N+](=O)[O-])cc1

Energy above the relaxed shape: 2.23 eV

atom Fx Fy Fz x y z
C1 -0.62 -1.65 -1.19 3.25 0.45 1.43
C2 0.16 0.88 2.32 3.18 0.66 0.10
C3 2.11 -0.40 -1.83 3.29 2.06 -0.45
N4 1.40 -0.31 -1.45 2.00 2.52 -0.95
C5 -0.53 -1.00 -2.54 2.96 -0.38 -0.86
O6 0.26 -0.44 0.48 2.40 -1.59 -0.40
C7 -1.96 3.96 -1.52 1.09 -1.61 -0.12
C8 2.99 -0.31 0.56 0.15 -0.60 -0.39
C9 4.50 3.94 -4.49 -1.29 -0.73 0.04
C10 -6.10 -1.16 1.62 -1.72 -1.65 0.86
C11 2.71 -0.85 0.56 -3.20 -1.69 1.03
C12 -0.19 0.36 -0.72 -3.97 -0.77 0.37
N13 1.93 2.80 -1.00 -5.44 -0.88 0.60
O14 -1.23 -2.70 1.90 -5.84 -1.67 1.37
O15 -0.63 0.38 -0.78 -6.11 0.00 0.08
C16 5.33 -4.91 3.29 -3.48 0.26 -0.50
C17 -6.60 -2.65 3.40 -2.03 0.23 -0.66
H18 0.28 0.79 -0.50 3.07 -0.55 1.88
H19 0.30 1.24 1.19 3.37 1.26 2.06
H20 -0.33 0.27 0.25 3.81 2.68 0.28
H21 -1.53 -0.01 1.35 4.06 2.04 -1.34
H22 -1.11 0.67 1.04 1.41 2.67 -0.18
H23 -0.30 -0.29 0.60 2.11 3.34 -1.55
H24 -0.06 0.10 0.20 3.89 -0.69 -1.35
H25 0.22 -0.26 0.18 2.33 0.04 -1.67
H26 -0.11 -1.77 0.72 0.73 -2.51 0.26
H27 -1.43 -2.16 1.08 0.58 0.40 -0.85
H28 0.76 -1.04 0.84 -1.09 -2.33 1.33
H29 0.14 0.77 -0.65 -3.63 -2.46 1.70
H30 -2.83 2.97 -2.21 -4.08 0.87 -0.98
H31 2.48 2.77 -2.69 -1.78 0.93 -1.30

Bond to hydrogen, length, relaxed length, force on H away from its neighbour:
C1–H18 1.11 1.08 -0.96
C1–H19 1.03 1.08 1.73
C3–H20 1.09 1.09 0.16
C3–H21 1.18 1.09 -2.02
N4–H22 0.98 1.02 1.59
N4–H23 1.02 1.01 -0.62
C5–H24 1.10 1.09 -0.17
C5–H25 1.11 1.09 -0.35
C7–H26 1.04 1.08 1.83
C8–H27 1.18 1.08 -2.77
C10–H28 1.04 1.08 1.52
C11–H29 1.11 1.08 -0.98
C16–H30 0.98 1.08 4.66
C17–H31 0.98 1.08 4.36

CC(=O)C=C=CC(=O)O

Energy above the relaxed shape: 0.12 eV

atom Fx Fy Fz x y z
C1 0.05 0.00 -1.27 0.02 2.11 0.51
C2 0.39 -0.39 0.58 -1.28 1.67 -0.15
O3 0.11 0.03 -0.18 -2.29 2.33 -0.12
C4 0.47 0.11 -0.08 -1.32 0.30 -0.76
C5 -1.23 1.01 0.03 -0.27 -0.50 -0.84
C6 0.67 -0.45 0.20 0.79 -1.24 -0.90
C7 0.75 -1.19 -0.05 1.15 -2.18 0.19
O8 -1.66 1.36 0.27 2.12 -2.93 0.15
O9 1.37 -0.77 -0.05 0.23 -2.19 1.21
H10 0.01 -0.08 0.36 -0.12 3.11 0.89
H11 0.00 0.19 0.21 0.31 1.36 1.25
H12 -0.39 -0.11 0.39 0.82 2.14 -0.26
H13 -0.04 -0.26 -0.08 -2.29 0.03 -1.15
H14 0.02 -0.04 0.00 1.47 -1.20 -1.74
H15 -0.52 0.59 -0.34 0.61 -2.86 1.82

Bond to hydrogen, length, relaxed length, force on H away from its neighbour:
C1–H10 1.08 1.09 0.05
C1–H11 1.09 1.09 0.01
C1–H12 1.11 1.09 -0.55
C4–H13 1.08 1.09 0.13
C6–H14 1.08 1.08 0.01
O9–H15 0.98 0.96 -0.81

N=C(F)CC(=O)O

Energy above the relaxed shape: 0.12 eV

atom Fx Fy Fz x y z
N1 2.15 -1.27 -0.58 1.62 -0.27 0.35
C2 -2.94 1.40 1.45 0.72 0.49 0.67
F3 0.08 -0.43 -0.79 0.83 1.40 1.70
C4 0.50 0.35 0.84 -0.70 0.47 0.14
C5 -0.25 0.06 -1.12 -1.06 -0.56 -0.91
O6 0.14 0.02 0.39 -2.16 -0.57 -1.39
O7 0.26 0.07 0.44 -0.12 -1.41 -1.33
H8 -0.02 -0.03 -0.07 2.48 -0.14 0.87
H9 -0.13 -0.16 -0.28 -0.91 1.48 -0.21
H10 0.38 0.06 -0.07 -1.40 0.32 0.97
H11 -0.17 -0.09 -0.21 0.71 -1.23 -0.83

Bond to hydrogen, length, relaxed length, force on H away from its neighbour:
N1–H8 1.01 1.02 -0.06
C4–H9 1.09 1.09 -0.03
C4–H10 1.10 1.09 -0.30
O7–H11 0.99 0.98 -0.27

CC(=O)Cc1cc([C@@H]2CO2)no1

Energy above the relaxed shape: 7.77 eV

atom Fx Fy Fz x y z
C1 -0.40 4.54 -6.54 1.88 2.33 0.56
C2 0.47 2.57 -0.90 2.48 1.42 -0.54
O3 -1.00 -1.65 1.95 2.99 1.91 -1.56
C4 -3.41 3.77 -9.62 2.34 -0.11 -0.31
C5 -10.68 -2.05 2.35 1.02 -0.40 0.00
C6 5.42 1.52 16.81 -0.27 -0.74 -0.63
C7 -6.42 -4.39 -12.47 -1.21 -0.75 0.56
C8 2.25 9.37 4.77 -2.73 -1.28 0.38
C9 11.68 5.32 -6.48 -3.26 -2.08 -0.53
O10 0.48 -1.57 2.12 -3.34 -0.70 -1.01
N11 4.66 1.79 7.80 -0.75 -0.63 1.62
O12 3.45 0.22 -0.54 0.57 -0.31 1.43
H13 1.51 -1.61 5.33 2.20 2.08 1.44
H14 -0.65 -3.39 0.36 2.22 3.52 0.35
H15 0.05 -0.41 0.25 0.79 2.37 0.47
H16 6.06 -2.93 6.47 2.85 -0.35 0.41
H17 0.87 -0.06 2.03 2.44 -0.50 -1.40
H18 -2.36 0.07 -14.03 -0.37 -0.71 -1.49
H19 1.00 -1.89 -1.15 -3.36 -0.69 1.16
H20 -13.26 -7.94 2.33 -3.98 -2.53 -0.39
H21 0.28 -1.28 -0.84 -2.47 -2.53 -1.08

Bond to hydrogen, length, relaxed length, force on H away from its neighbour:
C1–H13 0.97 1.09 5.75
C1–H14 1.26 1.09 -3.45
C1–H15 1.09 1.09 -0.09
C4–H16 0.91 1.10 9.24
C4–H17 1.16 1.09 -1.81
C6–H18 0.87 1.07 14.20
C8–H19 1.16 1.08 -2.27
C9–H20 0.86 1.09 15.63
C9–H21 1.06 1.08 1.19